## Electron affinities of radicals, computed (isolated molecules, 298.15 K, ±2 kJ/mol)

| radical | anion | electron affinity (kJ/mol) |
| --- | --- | --- |
| [O]C1CCN([N+](=O)[O-])C1 | O=[N+]([O-])N1CCC([O-])C1 | 263 |